**Vibrations of CN[C@H]1[C@H]2NCCCS[C@@H]2C[C@]1(O)CNc1ccccc1, C16H25N3OS (computed, isolated molecules, harmonic)**

Frequencies (harmonic, cm-1): 20, 30, 38, 68, 86, 94, 115, 126, 175, 190, 205, 208, 219, 247, 260, 286, 308, 336, 343, 350, 377, 386, 415, 446, 475, 512, 519, 545, 550, 585, 625, 632, 661, 696, 701, 711, 725, 755, 764, 796, 814, 829, 835, 858, 868, 882, 889, 924, 947, 948, 972, 974, 991, 1012, 1015, 1035, 1044, 1049, 1074, 1091, 1094, 1100, 1121, 1139, 1140, 1162, 1167, 1171, 1182, 1194, 1200, 1205, 1211, 1224, 1250, 1262, 1270, 1278, 1303, 1306, 1319, 1329, 1341, 1348, 1357, 1362, 1381, 1385, 1386, 1394, 1431, 1444, 1464, 1466, 1471, 1482, 1485, 1487, 1490, 1503, 1507, 1509, 1521, 1526, 1543, 1635, 1657, 2940, 2975, 2994, 3001, 3021, 3030, 3030, 3041, 3052, 3057, 3074, 3083, 3090, 3113, 3130, 3133, 3167, 3181, 3190, 3204, 3211, 3507, 3517, 3532, 3568
Zero-point energy: 252.6 kcal/mol
Entropy at 298.15 K (vibrations below 60 cm^-1 counted as 60): 600.8 J/(mol K)
Rotational constants (GHz): 0.648, 0.125, 0.120